## Bonds broken and formed (calculated, isolated molecules, 298.15 K, bond dissociation enthalpies in kcal/mol, from a machine-learned potential, ±0.5 kcal/mol)

CC(=O)N=CCCl + hydrogen, [H][H] → chloromethane, CCl + C=NC(C)=O: ΔH -4.6 kcal/mol
  broken: C-C in CC(=O)N=CCCl 88.3, H-H in hydrogen, [H][H] 104.1
  formed: C-H in chloromethane, CCl 99.1, C-H in C=NC(C)=O 97.9

CC(=O)N=CCO + hydrogen peroxide, OO → CC(=O)N=CO + OCO: ΔH -72.3 kcal/mol
  broken: C-C in CC(=O)N=CCO 90.1, O-O in hydrogen peroxide, OO 50.1
  formed: C-O in CC(=O)N=CO 113.8, C-O in OCO 98.7